Calculated proton affinities of CC(=O)C1CC(=O)N(C=O)C1 (isolated molecules, 298.15 K, from a machine-learned potential, ±0.5 kcal/mol)

| ion formed | atom | proton affinity (kcal/mol) |
| --- | --- | --- |
| CC(=O)C1CC(=[OH+])N(C=O)C1 | O | 205.6 |
| CC(=O)C1CC(=O)N(C=[OH+])C1 | O | 205.3 |
| CC(=[OH+])C1CC(=O)N(C=O)C1 | O | 189.2 |